Calculated proton affinities (isolated molecules, 298.15 K, ±0.02 eV)

CC#CCC(=N)C(=O)OC

ion formed: atom, proton affinity (eV)
CC#CCC(=[NH2+])C(=O)OC: N, 9.660
CC#CCC(=N)C(=[OH+])OC: O, 8.820

Fc1cccnc1F

Fc1ccc[nH+]c1F: N, 8.878

CN(C)C=COP(=O)(O)O

C[NH+](C)C=COP(=O)(O)O: N, 9.870

N#CCC#CCC=O

[NH+]#CCC#CCC=O: N, 8.229
N#CCC#CCC=[OH+]: O, 8.126

CC(=O)CC1C=C1C(F)F

CC(=[OH+])CC1C=C1C(F)F: O, 8.849

C=CC(CC#N)NC=C[SiH3]

C=CC(CC#N)[NH2+]C=C[SiH3]: N, 9.116
C=CC(CC#[NH+])NC=C[SiH3]: N, 8.369